Bonds broken and formed, computed (gas phase, 298.15 K, bond dissociation enthalpies in kJ/mol, ±2 kJ/mol):

O=CCC(=O)OCF + chloromethane, CCl → CCC(=O)OCF + O=CCl; broken C-C in O=CCC(=O)OCF 323.1, C-Cl in chloromethane, CCl 349.7; formed C-C in CCC(=O)OCF 363.0, C-Cl in O=CCl 347.1; ΔH 672.8 - 710.1 = -37.3 kJ/mol

O=CCC(=O)OCO + water, O → formic acid, O=CO + CC(=O)OCO; broken C-C in O=CCC(=O)OCO 323.8, O-H in water, O 496.4; formed C-O in formic acid, O=CO 456.8, C-H in CC(=O)OCO 412.3; ΔH 820.2 - 869.1 = -48.9 kJ/mol